Calculated enthalpies of isomers (isolated molecules, 298.15 K):

**C6H7NO2 (±0.008 eV)**

isomer,relative enthalpy (eV)
CC(=O)OC/C=C/C#N,0.000
CC(=O)OC/C=C\C#N,0.015

**C11H12O (±0.01 eV)**

isomer,relative enthalpy (eV)
C=C/C=C/c1ccc(OC)cc1,0.000
C=C/C=C\c1ccc(OC)cc1,0.113

**C6H13O2P (±0.018 eV)**

isomer,relative enthalpy (eV)
CC(=O)O[C@@H](C)P(C)C,0.000
CC(=O)OCCP(C)C,0.034
C[C@@H](O)C(=O)CP(C)C,0.343
CCC(=O)[C@@H](O)P(C)C,0.398
CC(=O)C[C@@H](O)P(C)C,0.433
CP(C)C1(C)OCCO1,1.027

**C4H7F3N2O (±0.02 eV)**

isomer,relative enthalpy (eV)
NCC(=O)NCC(F)(F)F,0.000
N[C@@H](F)C(=O)NCC(F)F,0.358
FC(F)(F)O[C@@H]1CNCN1,0.891
NCC/C(=N\O)C(F)(F)F,2.241

**C7H8O3 (±0.009 eV)**

isomer,relative enthalpy (eV)
C=C/C=C(\C)C(=O)C(=O)O,0.000
C=C/C=C(/C)C(=O)C(=O)O,0.165

**C18H25N3O2S (±0.015 eV)**

isomer,relative enthalpy (eV)
C#C[C@@H]1CN[C@@]2(S(=O)(=O)Nc3ccccc3NC)CCCC[C@H]2C1,0.000
C#C[C@@H]1CN[C@@]2(S(=O)(=O)Nc3ccccc3NC)CCCC[C@@H]2C1,0.045
C#C[C@@H]1CN[C@]2(S(=O)(=O)Nc3ccccc3NC)CCCC[C@H]2C1,0.125
C#C[C@@H]1CN[C@]2(S(=O)(=O)Nc3ccccc3NC)CCCC[C@@H]2C1,0.169